**Computed proton affinities of O=C(O)CC=CC1CO1 (gas phase, 298.15 K, ±0.5 kcal/mol)**

ion formed: atom | proton affinity (kcal/mol)
- OC(=[OH+])CC=CC1CO1: O | 210.4